Geometry (calculated, gas phase, Å, at the energy minimum):

CP(C)[C@H]1CCCC[C@@H](NS(=O)(=O)[C@@H]2CCCOC2)C1, C14H28NO3PS:

Rotational constants (GHz): 0.435, 0.155, 0.125

48
C14H28NO3PS
H -4.968 -0.176 2.652
H 4.845 2.414 -3.466
C -2.489 -1.827 2.033
O 1.667 2.620 -2.401
C -1.511 -1.988 3.198
C 1.675 1.520 -1.516
H -1.309 -0.063 -0.715
H -4.253 2.218 -0.433
C -3.357 1.633 -0.223
C 3.871 0.770 -2.456
H 2.869 3.972 -3.280
H -2.820 1.509 -1.161
H 1.498 -2.306 1.514
H -3.501 -1.831 2.443
C 2.440 0.350 -2.128
H 3.438 3.406 -1.699
H -1.823 -1.340 4.020
H 0.128 -0.604 2.944
H -5.546 1.207 1.735
C -4.654 0.644 2.008
H 2.141 1.799 -0.563
C 0.422 -2.139 1.486
H 0.687 -2.334 -1.234
H 3.414 1.804 -4.294
H 4.394 -0.040 -2.962
H 0.585 -0.150 0.751
C 2.981 3.095 -2.647
H -1.590 -3.012 3.568
H 1.922 0.008 -3.026
H -2.732 2.191 0.478
H 0.580 -2.136 3.631
O 3.003 -0.611 0.214
C 3.835 2.032 -3.313
O 3.059 -2.143 -1.752
C -1.294 -0.875 0.014
H 4.398 0.972 -1.520
P -3.873 0.008 0.469
C -2.256 -0.580 1.168
H -0.045 -3.089 1.207
S 2.465 -1.055 -1.038
H -1.856 0.235 1.785
C 0.167 -1.096 0.398
H 0.633 1.257 -1.341
H -3.981 1.299 2.563
H -2.437 -2.702 1.380
N 0.885 -1.422 -0.845
C -0.049 -1.680 2.867
H -1.659 -1.765 -0.511

NC/N=C\S, C2H6N2S:

Rotational constants (GHz): 12.090, 1.970, 1.727

11
C2H6N2S
H -2.806 -0.265 1.905
H 1.620 0.610 -1.935
C -0.903 0.652 0.958
H 2.494 0.020 -0.705
H 0.659 -1.263 0.078
H -0.292 -0.622 -1.261
N 0.140 0.755 0.251
C 0.523 -0.392 -0.569
H -1.220 1.482 1.581
S -1.943 -0.784 1.028
N 1.728 -0.193 -1.330

C=Cc1cc2ccc(C(N)=O)cc2o1, C11H9NO2:

Rotational constants (GHz): 1.962, 0.363, 0.308

23
C11H9NO2
C 2.245 0.957 0.401
C 0.233 -1.935 -0.456
H 3.155 -0.948 -0.106
N -3.992 -1.700 -0.952
O 0.961 1.429 0.499
C 3.319 1.879 0.684
C 0.900 -0.756 -0.114
C -1.234 0.421 0.164
H -1.678 -2.836 -0.731
C 0.145 0.384 0.186
C 3.140 3.158 1.030
C 2.269 -0.354 0.036
H 2.149 3.579 1.118
H 3.985 3.799 1.228
H -1.805 1.304 0.411
C -1.882 -0.757 -0.197
H -3.487 -2.165 -1.683
C -3.376 -0.715 -0.229
O -4.009 0.133 0.371
H 4.315 1.465 0.597
H -4.980 -1.579 -1.084
C -1.152 -1.921 -0.498
H 0.781 -2.841 -0.675

O=C(NCF)NCCc1ccccc1, C10H13FN2O:

Rotational constants (GHz): 1.038, 0.480, 0.372

27
C10H13FN2O
C -1.622 1.952 -0.772
N 0.770 -1.482 0.371
C 0.571 1.477 0.143
H -2.697 1.858 -0.708
H 0.898 0.666 2.098
C 1.140 2.180 -0.922
C -1.044 2.649 -1.827
H -2.214 -3.781 -0.275
C -1.449 -3.012 -0.264
H 2.329 1.382 1.360
C 1.881 -0.598 0.676
H -1.639 -3.003 1.819
H -0.609 -3.287 -0.897
H 0.798 3.308 -2.713
O 0.424 -1.948 2.581
H 2.484 -1.080 1.441
C -0.818 1.373 0.205
F -2.011 -1.867 -0.850
H -1.667 3.103 -2.584
H 0.216 -1.223 -0.431
C 1.437 0.787 1.159
N -1.029 -2.781 1.054
H -1.273 0.834 1.026
H 2.217 2.275 -0.981
H 2.481 -0.503 -0.229
C 0.341 2.763 -1.898
C 0.086 -2.041 1.417

CC(C)(C)[C@H]1CCc2ccccc2SC1, C14H20S:

Rotational constants (GHz): 1.146, 0.317, 0.282

35
C14H20S
H -1.544 -1.531 0.377
H 0.651 -1.547 1.756
C 0.545 -1.770 0.691
H -0.574 -0.940 -0.957
H 0.215 2.366 0.600
C 4.379 -1.198 -1.198
C 3.839 -0.191 -0.407
C 3.657 -2.367 -1.408
C -2.226 1.379 -1.218
C 0.403 1.329 0.328
S 1.957 0.955 1.190
H -2.178 2.315 2.104
C -2.304 2.450 1.028
H 0.311 -2.832 0.606
H -3.380 -0.676 0.097
H -3.237 -0.064 1.749
H 4.377 0.734 -0.251
H 0.611 1.301 -0.742
C -0.794 0.449 0.690
C -3.316 0.228 0.699
C -0.644 -0.969 0.134
C 2.589 -0.354 0.189
H -2.147 0.455 -1.791
C 2.414 -2.529 -0.806
H 5.347 -1.062 -1.658
H -0.813 0.368 1.784
H -1.443 2.058 -1.556
H -3.187 1.836 -1.460
H 1.862 -3.448 -0.958
H -3.305 2.848 0.855
H -1.596 3.206 0.693
C 1.864 -1.540 0.011
H 4.061 -3.152 -2.031
H -4.253 0.772 0.572
C -2.141 1.119 0.286

CC(=O)NC[C@H](C)CC#N, C7H12N2O:

Rotational constants (GHz): 2.106, 0.804, 0.663

22
C7H12N2O
H 1.537 -0.691 -0.201
H -0.855 3.377 0.786
H -0.422 -2.990 -0.700
H 0.329 -0.248 1.828
C -1.205 -1.617 1.555
C 0.188 -1.217 1.350
N -2.320 -1.904 1.664
H 0.836 -1.933 1.853
C 0.555 -2.511 -0.787
N -0.586 1.086 -0.299
H -1.465 1.324 0.122
O 1.442 1.811 -0.960
H 1.293 -3.159 -0.317
C -0.419 -0.222 -0.900
C 0.040 3.389 0.168
H 0.886 3.735 0.755
C 0.376 2.038 -0.412
H -0.043 -0.097 -1.915
H 0.801 -2.436 -1.846
H -1.403 -0.689 -0.951
C 0.543 -1.134 -0.140
H -0.105 4.089 -0.653